## Geometry and vibrations, computed (isolated molecules, Å, at the energy minimum)

### CP(C)/C=C/C=C\C(F)F, C7H11F2P

Vibrational wavenumbers, cm⁻¹: 25, 34, 74, 100, 152, 178, 207, 228, 238, 261, 294, 332, 379, 450, 532, 543, 644, 685, 731, 766, 802, 832, 845, 890, 923, 967, 971, 1013, 1016, 1083, 1132, 1159, 1238, 1278, 1314, 1330, 1330, 1371, 1384, 1460, 1468, 1469, 1478, 1483, 1622, 1699, 3028, 3032, 3118, 3120, 3123, 3125, 3128, 3129, 3157, 3179, 3194
Zero-point energy: 435 kJ/mol
Entropy at 298.15 K (vibrations below 60 cm^-1 counted as 60): 459.6 J/(mol K)
Rotational constants (GHz): 2.488, 0.377, 0.361

21
CP(C)/C=C/C=C\C(F)F C7H11F2P
H 1.262 0.245 -2.594
C -0.609 0.265 3.321
H 0.488 2.556 0.502
F 0.773 -0.330 -4.429
F 2.267 -1.352 -3.212
C -1.133 -0.123 0.630
H 0.324 0.511 -0.743
H 1.343 1.239 1.340
C 1.086 -0.672 -3.148
H -1.384 -2.053 -1.149
H 0.807 2.682 2.226
H -0.206 -2.414 -3.196
H -1.886 -0.880 0.838
H -1.425 -0.407 3.584
C -0.425 -0.234 -0.508
H -0.460 0.952 4.153
H 0.299 -0.317 3.166
C 0.024 -1.548 -2.590
C -0.626 -1.333 -1.438
C 0.553 1.986 1.427
P -1.069 1.229 1.823

### CP(C)/C=C\C=C/C(F)F, C7H11F2P

Vibrational wavenumbers, cm⁻¹: 18, 30, 48, 102, 154, 171, 203, 218, 229, 250, 279, 396, 415, 450, 540, 578, 682, 699, 724, 733, 742, 821, 835, 892, 925, 970, 989, 993, 1025, 1084, 1116, 1150, 1232, 1274, 1316, 1330, 1351, 1372, 1411, 1459, 1467, 1467, 1477, 1482, 1614, 1703, 3025, 3028, 3105, 3114, 3114, 3129, 3132, 3132, 3166, 3174, 3193
Zero-point energy: 435 kJ/mol
Entropy at 298.15 K (vibrations below 60 cm^-1 counted as 60): 460.4 J/(mol K)
Rotational constants (GHz): 3.118, 0.356, 0.342

21
CP(C)/C=C\C=C/C(F)F C7H11F2P
F -0.057 4.119 2.329
C -0.458 -2.453 -1.920
H 0.907 1.367 -0.782
C 0.099 2.930 0.329
H -1.220 0.760 1.400
C -0.797 3.484 1.376
P 0.750 -1.392 -1.029
C 1.579 -2.696 -0.034
H 2.169 -3.328 -0.698
H -1.150 -1.829 -2.482
H -0.970 -1.499 0.791
H 0.078 -3.088 -2.625
F -1.610 4.431 0.829
C -0.516 0.529 0.611
H 2.254 -2.236 0.685
H -1.428 2.757 1.878
C 0.211 1.634 0.004
H -1.024 -3.085 -1.234
H 0.692 3.674 -0.186
H 0.859 -3.319 0.499
C -0.370 -0.762 0.260

### CSc1cncc(SC[C@H]2CCCCCS2)n1, C12H18N2S3

Vibrational wavenumbers, cm⁻¹: 21, 31, 36, 79, 81, 113, 143, 159, 162, 174, 198, 215, 247, 253, 279, 315, 338, 354, 383, 396, 412, 452, 475, 500, 516, 581, 656, 674, 692, 739, 743, 755, 787, 813, 830, 849, 863, 876, 925, 933, 948, 974, 989, 1000, 1018, 1039, 1057, 1072, 1106, 1128, 1152, 1160, 1175, 1197, 1206, 1213, 1219, 1239, 1272, 1285, 1299, 1320, 1333, 1345, 1358, 1377, 1384, 1398, 1402, 1418, 1433, 1452, 1461, 1467, 1482, 1484, 1488, 1499, 1502, 1548, 1584, 3018, 3020, 3020, 3027, 3039, 3055, 3057, 3063, 3066, 3072, 3075, 3086, 3094, 3136, 3154, 3161, 3184, 3187
Zero-point energy: 754 kJ/mol
Entropy at 298.15 K (vibrations below 60 cm^-1 counted as 60): 565.2 J/(mol K)
Rotational constants (GHz): 0.467, 0.255, 0.205

35
CSc1cncc(SC[C@H]2CCCCCS2)n1 C12H18N2S3
N -1.615 1.007 1.350
H 1.575 -2.143 -2.741
H -3.315 -1.491 2.819
H -2.272 -0.440 -2.168
H -1.375 1.666 4.635
H -1.338 3.601 0.302
H 1.809 0.948 -0.209
H -1.957 0.926 -1.083
C 2.092 0.699 -1.235
S -0.269 3.069 2.387
H -0.746 -2.285 -2.324
C -1.264 1.628 2.473
H -0.013 -0.317 -0.127
H 1.925 -1.688 0.231
H 0.085 2.572 0.047
S 0.569 0.595 -2.211
C -0.366 -0.540 -1.136
C -1.838 -0.147 -1.211
S -2.860 -0.969 0.034
C -1.657 1.149 3.728
H 1.353 -3.511 -1.676
C 2.353 -1.831 -0.766
H 3.346 -0.685 -2.281
C -0.141 -2.016 -1.454
C -2.348 -0.099 1.475
H 3.862 -0.305 -0.647
C 2.986 -0.531 -1.262
H 0.294 4.289 0.473
C 1.307 -2.421 -1.721
C -2.730 -0.586 2.728
H 3.160 -2.556 -0.644
C -0.318 3.402 0.620
H 2.627 1.558 -1.643
H -0.533 -2.592 -0.612
N -2.387 0.044 3.849

### CS(=O)(=O)c1cncc(N)c1, C6H8N2O2S

Vibrational wavenumbers, cm⁻¹: 35, 106, 153, 215, 219, 256, 289, 293, 313, 359, 441, 449, 494, 542, 551, 570, 613, 691, 713, 781, 897, 923, 934, 956, 975, 982, 1034, 1101, 1122, 1186, 1195, 1281, 1310, 1352, 1356, 1382, 1459, 1462, 1472, 1495, 1614, 1638, 1670, 3060, 3154, 3166, 3176, 3191, 3204, 3574, 3679
Zero-point energy: 377 kJ/mol
Entropy at 298.15 K (vibrations below 60 cm^-1 counted as 60): 416.9 J/(mol K)
Rotational constants (GHz): 1.985, 0.665, 0.561

19
CS(=O)(=O)c1cncc(N)c1 C6H8N2O2S
C 1.921 0.304 -0.155
N 3.098 -0.085 -0.780
O -1.922 -0.187 -2.026
H -1.696 -2.278 -0.198
H 2.906 1.211 1.530
H -3.422 -1.815 -0.252
N 0.870 1.333 1.762
H -1.200 1.368 1.791
C 1.950 0.966 1.081
C -2.434 -1.548 0.119
C -0.326 1.048 1.242
H 3.912 0.451 -0.528
H -2.448 -1.440 1.199
O -2.973 0.978 -0.090
H 3.029 -0.218 -1.774
S -2.053 0.014 -0.613
C 0.673 0.004 -0.690
H 0.566 -0.491 -1.646
C -0.452 0.383 0.028

### CC(=O)Oc1ccc2nc(C(N)=O)[nH]c2c1, C10H9N3O3

Vibrational wavenumbers, cm⁻¹: 24, 48, 63, 80, 85, 113, 144, 220, 259, 278, 298, 320, 368, 385, 430, 440, 521, 550, 557, 593, 595, 618, 631, 667, 682, 685, 767, 793, 798, 833, 849, 862, 925, 963, 973, 1006, 1030, 1070, 1105, 1132, 1152, 1200, 1246, 1251, 1299, 1315, 1361, 1386, 1409, 1479, 1480, 1487, 1489, 1530, 1570, 1621, 1634, 1677, 1764, 1823, 3067, 3142, 3184, 3204, 3219, 3226, 3595, 3653, 3742
Zero-point energy: 490 kJ/mol
Entropy at 298.15 K (vibrations below 60 cm^-1 counted as 60): 501.9 J/(mol K)
Rotational constants (GHz): 1.660, 0.238, 0.214

25
CC(=O)Oc1ccc2nc(C(N)=O)[nH]c2c1 C10H9N3O3
C 0.170 -2.044 -0.321
C 0.144 -1.336 0.891
C 0.234 0.699 -0.266
C -0.836 -1.918 2.967
N 0.317 0.928 -2.543
C -0.654 -2.866 4.113
H 0.144 -3.123 -0.281
O -1.710 -1.106 2.854
C 0.233 -1.376 -1.528
H 0.256 2.840 0.001
N 0.271 2.031 -0.595
H -0.687 -3.890 3.748
C 0.318 2.096 -1.953
O 0.152 -2.112 2.047
C 0.179 0.041 0.960
C 0.263 0.020 -1.500
H -1.438 -2.701 4.843
N 0.405 3.352 -3.961
H 0.150 0.560 1.905
H 0.257 -1.909 -2.467
H 0.412 4.201 -4.495
O 0.353 4.446 -1.959
H 0.386 2.453 -4.408
C 0.360 3.421 -2.619
H 0.323 -2.708 4.566

### CC(=O)Oc1nccc([SiH3])n1, C6H8N2O2Si

Vibrational wavenumbers, cm⁻¹: 18, 53, 79, 93, 95, 149, 165, 238, 333, 388, 427, 478, 528, 567, 598, 662, 669, 701, 743, 809, 860, 906, 932, 958, 961, 965, 1007, 1011, 1040, 1071, 1121, 1192, 1217, 1239, 1317, 1394, 1413, 1463, 1481, 1487, 1578, 1616, 1832, 2258, 2275, 2283, 3070, 3146, 3183, 3188, 3211
Zero-point energy: 350 kJ/mol
Entropy at 298.15 K (vibrations below 60 cm^-1 counted as 60): 448.9 J/(mol K)
Rotational constants (GHz): 1.858, 0.576, 0.484

19
CC(=O)Oc1nccc([SiH3])n1 C6H8N2O2Si
H -0.343 0.586 4.258
C -0.759 0.711 -2.208
C -0.142 -0.439 -1.727
O 1.446 1.057 1.774
H -0.084 -3.033 -2.611
N -0.065 -0.670 -0.400
H 2.050 -1.916 -2.460
C -1.292 1.592 -1.276
C 0.541 0.136 3.811
C -0.596 0.253 0.378
H 1.437 0.511 4.289
N -1.215 1.372 0.036
H 0.466 -0.942 3.937
O -0.541 -0.002 1.730
H -0.824 0.914 -3.266
Si 0.631 -1.763 -2.817
C 0.582 0.467 2.354
H -1.794 2.500 -1.580
H 0.501 -1.335 -4.223